**Bonds broken and formed (calculated, gas phase, 298.15 K, bond dissociation enthalpies in kJ/mol, from a machine-learned potential, ±2 kJ/mol)**

N#CC(O)C(O)CC(F)F + water (O) -> OCC(F)F + N#CC(O)CO: ΔH 68.6 kJ/mol
  broken: C-C in N#CC(O)C(O)CC(F)F 377.2, O-H in water (O) 496.4
  formed: C-O in OCC(F)F 400.7, C-H in N#CC(O)CO 404.3

N#CCC(O)C(O)C1CO1 + hydrogen peroxide (OO) -> water (O) + N#CC(O)C(O)C(O)C1CO1: ΔH -249.3 kJ/mol
  broken: H-C in N#CCC(O)C(O)C1CO1 397.7, O-O in hydrogen peroxide (OO) 209.5
  formed: H-O in water (O) 496.4, C-O in N#CC(O)C(O)C(O)C1CO1 360.1

N#CCC(O)C(O)C=O + hydrogen bromide (Br) -> N#CCC(O)C(O)Br + formaldehyde (C=O): ΔH 45.7 kJ/mol
  broken: C-C in N#CCC(O)C(O)C=O 341.6, Br-H in hydrogen bromide (Br) 364.7
  formed: C-Br in N#CCC(O)C(O)Br 292.1, C-H in formaldehyde (C=O) 368.5

N#Cc1ccc(CC(O)C(N)O)cc1 + methane (C) -> CC(N)O + N#Cc1ccc(CCO)cc1: ΔH 34.6 kJ/mol
  broken: C-C in N#Cc1ccc(CC(O)C(N)O)cc1 361.0, C-H in methane (C) 438.0
  formed: C-C in CC(N)O 364.8, C-H in N#Cc1ccc(CCO)cc1 399.6

NC(=O)CC(O)C(O)Cc1ccccc1 + hydrogen chloride (Cl) -> OC(CCl)C(O)Cc1ccccc1 + formamide (NC=O): ΔH 60.4 kJ/mol
  broken: C-C in NC(=O)CC(O)C(O)Cc1ccccc1 382.1, Cl-H in hydrogen chloride (Cl) 431.1
  formed: C-Cl in OC(CCl)C(O)Cc1ccccc1 360.2, C-H in formamide (NC=O) 392.6